Conformers of CN(C)[C@H]1CC[C@H]2CCCC[C@H]2C1 (computed, isolated molecules, atoms numbered as in the SMILES, hydrogens last, ±0.4 kJ/mol):

conformer: shape; relative energy (kJ/mol)
- 1: C1-N2-C4-C5 -173°; 0.0
- 2: C1-N2-C4-C5 -54°; 2.0
- 3: C1-N2-C4-C5 164°; 2.1
- 4: C1-N2-C4-C5 -60°; 2.4
- 5: C1-N2-C4-C5 -180°; 8.7